# Isomers (calculated, isolated molecules, 298.15 K)

## C12H13NO2S (±0.03 eV)

| isomer | enthalpy above the lowest of these (eV) |
| --- | --- |
| C=C[C@H](Oc1ccccc1)S/C=C\C(N)=O | 0.000 |
| C=C[C@H](S/C=C/c1ccncc1)C(=O)OC | 0.222 |
| C=C[C@H](S/C=C\[N+](=O)[O-])c1ccc(C)cc1 | 2.736 |
| C=C[C@H](S/C=C/C)c1ccc([N+](=O)[O-])cc1 | 2.793 |

## C13H13NO (±0.011 eV)

| isomer | enthalpy above the lowest of these (eV) |
| --- | --- |
| CC(=O)[C@@H]1C=C[C@H](c2ccncc2)C=C1 | 0.000 |
| CC(=O)[C@@H]1C=C[C@@H](c2ccncc2)C=C1 | 0.009 |

## C10H11N3O3S (±0.03 eV)

| isomer | enthalpy above the lowest of these (eV) |
| --- | --- |
| CC(=O)Nc1nc2ccc(S(C)(=O)=O)cc2[nH]1 | 0.000 |
| CC(=O)NCNS(=O)(=O)c1cccc(C#N)c1 | 0.935 |
| O=C(Nc1ncsn1)[C@H]1C[C@@]2(C(=O)O)CC[C@@H]12 | 1.408 |
| O=S(=O)(Nc1cc[nH]c1)c1ccncc1CO | 1.900 |
| COc1n[nH]cc1S(=O)(=O)Nc1ccccc1 | 2.195 |
| COc1c(S(C)(=O)=O)cc(C)c2nnncc12 | 3.485 |
| C#CNNc1cc(C(N)=O)ccc1S(C)(=O)=O | 3.629 |
| COc1conc1C(=O)CN(C)c1nccs1 | 3.735 |

## C17H23NS2 (±0.013 eV)

| isomer | enthalpy above the lowest of these (eV) |
| --- | --- |
| c1ccc(CC[C@H]2C[C@H]3CC[C@]34SCCC[C@H]4S2)nc1 | 0.000 |
| c1ccc(CC[C@H]2C[C@H]3CC[C@]34SCCC[C@@H]4S2)nc1 | 0.061 |
| c1ccc(CC[C@H]2C[C@H]3CC[C@@]34SCCC[C@H]4S2)nc1 | 0.252 |
| c1ccc(CC[C@H]2C[C@H]3CC[C@@]34SCCC[C@@H]4S2)nc1 | 0.958 |